Computed electron affinities of radicals (gas phase, 298.15 K, machine-learned potential, ±0.6 kcal/mol):

radical: anion | electron affinity (kcal/mol)
- [CH2]S(=O)C=COCc1ccc(Cl)cc1: [CH2-]S(=O)C=COCc1ccc(Cl)cc1 | 43.4
- CS(=O)(=O)COC=Cc1ccc([NH])cc1: CS(=O)(=O)COC=Cc1ccc([NH-])cc1 | 47.4
- [CH2]S(=O)(=O)C=COCCc1ccccc1: [CH2-]S(=O)(=O)C=COCCc1ccccc1 | 49.5
- CS(=O)(=O)[CH]OC=Cc1ccc(N)cc1: CS(=O)(=O)[CH-]OC=Cc1ccc(N)cc1 | 51.5
- [CH2]S(=O)(=O)C=COCC1CO1: [CH2-]S(=O)(=O)C=COCC1CO1 | 52.3
- [CH2]S(=O)(=O)COC=Cc1ccc(N)cc1: [CH2-]S(=O)(=O)COC=Cc1ccc(N)cc1 | 58.7